Enthalpies of homolysis (calculated, isolated molecules, 298.15 K, machine-learned potential, ±0.02 eV):

CC(=O)Nc1ncccc1C(=O)O:

{"bond": "C-C", "radicals_formed": "[CH3] + O=[C]Nc1ncccc1C(=O)O", "enthalpy_of_homolysis_ev": 3.802}
{"bond": "C-N", "radicals_formed": "C[C]=O + [NH]c1ncccc1C(=O)O", "enthalpy_of_homolysis_ev": 3.920}
{"bond": "C-N", "radicals_formed": "CC([NH])=O + O=C(O)c1[c]nccc1", "enthalpy_of_homolysis_ev": 4.756}
{"bond": "C-C", "radicals_formed": "CC(=O)Nc1[c]cccn1 + O=[C]O", "enthalpy_of_homolysis_ev": 4.564}
{"bond": "C-O", "radicals_formed": "CC(=O)Nc1ncccc1[C]=O + [OH]", "enthalpy_of_homolysis_ev": 4.749}
{"bond": "C-H", "radicals_formed": "[CH2]C(=O)Nc1ncccc1C(=O)O + [H]", "enthalpy_of_homolysis_ev": 4.247}
{"bond": "N-H", "radicals_formed": "CC(=O)[N]c1ncccc1C(=O)O + [H]", "enthalpy_of_homolysis_ev": 4.577}
{"bond": "C-H", "radicals_formed": "CC(=O)Nc1n[c]ccc1C(=O)O + [H]", "enthalpy_of_homolysis_ev": 4.642}
{"bond": "C-H", "radicals_formed": "CC(=O)Nc1nc[c]cc1C(=O)O + [H]", "enthalpy_of_homolysis_ev": 4.988}
{"bond": "C-H", "radicals_formed": "CC(=O)Nc1ncc[c]c1C(=O)O + [H]", "enthalpy_of_homolysis_ev": 4.905}
{"bond": "O-H", "radicals_formed": "CC(=O)Nc1ncccc1C([O])=O + [H]", "enthalpy_of_homolysis_ev": 4.841}

CC(=O)OC1CC(S)C(=O)O1:

{"bond": "C-C", "radicals_formed": "[CH3] + O=[C]OC1CC(S)C(=O)O1", "enthalpy_of_homolysis_ev": 4.098}
{"bond": "C-O", "radicals_formed": "C[C]=O + [O]C1CC(S)C(=O)O1", "enthalpy_of_homolysis_ev": 4.216}
{"bond": "C-O", "radicals_formed": "CC([O])=O + O=C1O[CH]CC1S", "enthalpy_of_homolysis_ev": 3.950}
{"bond": "C-S", "radicals_formed": "CC(=O)OC1C[CH]C(=O)O1 + [SH]", "enthalpy_of_homolysis_ev": 2.947}
{"bond": "C-H", "radicals_formed": "[CH2]C(=O)OC1CC(S)C(=O)O1 + [H]", "enthalpy_of_homolysis_ev": 4.275}
{"bond": "C-H", "radicals_formed": "CC(=O)O[C]1CC(S)C(=O)O1 + [H]", "enthalpy_of_homolysis_ev": 4.361}
{"bond": "C-H", "radicals_formed": "CC(=O)OC1[CH]C(S)C(=O)O1 + [H]", "enthalpy_of_homolysis_ev": 4.314}
{"bond": "C-H", "radicals_formed": "CC(=O)OC1C[C](S)C(=O)O1 + [H]", "enthalpy_of_homolysis_ev": 3.623}
{"bond": "S-H", "radicals_formed": "CC(=O)OC1CC([S])C(=O)O1 + [H]", "enthalpy_of_homolysis_ev": 3.843}

NC(=O)N1CCOC(C=O)C1:

{"bond": "C-N", "radicals_formed": "[NH2] + O=[C]N1CCOC(C=O)C1", "enthalpy_of_homolysis_ev": 4.146}
{"bond": "C-N", "radicals_formed": "N[C]=O + O=CC1C[N]CCO1", "enthalpy_of_homolysis_ev": 3.858}
{"bond": "C-C", "radicals_formed": "NC(=O)N1C[CH]OCC1 + [CH]=O", "enthalpy_of_homolysis_ev": 3.476}
{"bond": "N-H", "radicals_formed": "[NH]C(=O)N1CCOC(C=O)C1 + [H]", "enthalpy_of_homolysis_ev": 4.656}
{"bond": "C-H", "radicals_formed": "NC(=O)N1[CH]COC(C=O)C1 + [H]", "enthalpy_of_homolysis_ev": 4.058}
{"bond": "C-H", "radicals_formed": "NC(=O)N1C[CH]OC(C=O)C1 + [H]", "enthalpy_of_homolysis_ev": 4.262}
{"bond": "C-H", "radicals_formed": "NC(=O)N1CCO[C](C=O)C1 + [H]", "enthalpy_of_homolysis_ev": 3.597}
{"bond": "C-H", "radicals_formed": "NC(=O)N1CCOC([C]=O)C1 + [H]", "enthalpy_of_homolysis_ev": 3.889}
{"bond": "C-H", "radicals_formed": "NC(=O)N1[CH]C(C=O)OCC1 + [H]", "enthalpy_of_homolysis_ev": 4.018}

NNc1cc[nH]n1:

{"bond": "N-N", "radicals_formed": "[NH2] + [NH]c1cc[nH]n1", "enthalpy_of_homolysis_ev": 2.356}
{"bond": "C-N", "radicals_formed": "[NH]N + [c]1cc[nH]n1", "enthalpy_of_homolysis_ev": 3.881}
{"bond": "N-H", "radicals_formed": "[NH]Nc1cc[nH]n1 + [H]", "enthalpy_of_homolysis_ev": 3.528}
{"bond": "N-H", "radicals_formed": "N[N]c1cc[nH]n1 + [H]", "enthalpy_of_homolysis_ev": 3.222}
{"bond": "C-H", "radicals_formed": "NNc1[c]c[nH]n1 + [H]", "enthalpy_of_homolysis_ev": 5.252}
{"bond": "C-H", "radicals_formed": "NNc1c[c][nH]n1 + [H]", "enthalpy_of_homolysis_ev": 5.156}
{"bond": "N-H", "radicals_formed": "NNC1=N[N]C=C1 + [H]", "enthalpy_of_homolysis_ev": 4.020}

Sc1ccc(C2CC2)o1:

{"bond": "C-S", "radicals_formed": "[SH] + [c]1ccc(C2CC2)o1", "enthalpy_of_homolysis_ev": 4.102}
{"bond": "C-C", "radicals_formed": "Sc1cc[c]o1 + [CH]1CC1", "enthalpy_of_homolysis_ev": 5.250}
{"bond": "S-H", "radicals_formed": "[S]c1ccc(C2CC2)o1 + [H]", "enthalpy_of_homolysis_ev": 3.019}
{"bond": "C-H", "radicals_formed": "Sc1[c]cc(C2CC2)o1 + [H]", "enthalpy_of_homolysis_ev": 5.206}
{"bond": "C-H", "radicals_formed": "Sc1c[c]c(C2CC2)o1 + [H]", "enthalpy_of_homolysis_ev": 5.168}
{"bond": "C-H", "radicals_formed": "Sc1ccc([C]2CC2)o1 + [H]", "enthalpy_of_homolysis_ev": 4.138}
{"bond": "C-H", "radicals_formed": "Sc1ccc(C2[CH]C2)o1 + [H]", "enthalpy_of_homolysis_ev": 4.721}

S=C=NCS:

{"bond": "C-N", "radicals_formed": "[N]=C=S + [CH2]S", "enthalpy_of_homolysis_ev": 2.848}
{"bond": "C-S", "radicals_formed": "[CH2]N=C=S + [SH]", "enthalpy_of_homolysis_ev": 2.755}
{"bond": "C-H", "radicals_formed": "S=C=N[CH]S + [H]", "enthalpy_of_homolysis_ev": 3.746}
{"bond": "S-H", "radicals_formed": "[S]CN=C=S + [H]", "enthalpy_of_homolysis_ev": 3.796}